Deprotonation enthalpies of CC(C)(CC#N)C(N)=O (computed, isolated molecules, 298.15 K, machine-learned potential, ±0.5 kcal/mol)

| ion formed | atom | deprotonation enthalpy (kcal/mol) |
| --- | --- | --- |
| CC(C)(CC#N)C([NH-])=O | N | 347.2 |
| CC(C)([CH-]C#N)C(N)=O | C | 360.9 |